Reaction enthalpies from bond strengths (computed, gas phase, 298.15 K, bond dissociation enthalpies in kcal/mol, machine-learned potential, ±0.5 kcal/mol):

CCOC(=O)NCF + water (O) → OCF + CCOC(N)=O: ΔH 4.8 kcal/mol
  broken: C-N in CCOC(=O)NCF 102.0, O-H in water (O) 118.6
  formed: C-O in OCF 103.1, N-H in CCOC(N)=O 112.7

CNC(=O)OCC=O + bromine (BrBr) → O=CBr + CNC(=O)OCBr: ΔH -7.1 kcal/mol
  broken: C-C in CNC(=O)OCC=O 80.9, Br-Br in bromine (BrBr) 46.0
  formed: C-Br in O=CBr 67.7, C-Br in CNC(=O)OCBr 66.3